Geometry (computed, isolated molecules, Å, at the energy minimum):

COC(=O)CC(=O)NCc1ccc(OC)cc1, C12H15NO4:

32
C12H15NO4
C 2.7362 -3.9465 0.9742
O 1.6964 -3.5047 1.8589
C 1.6859 -2.1907 2.0901
O 2.4790 -1.4248 1.5921
C 0.5961 -1.8085 3.0548
C -0.2305 -0.5793 2.6856
O -1.4177 -0.5438 2.9656
N 0.4440 0.4371 2.1120
C -0.2390 1.6411 1.6659
C -0.7055 1.5588 0.2365
C -0.0481 2.2436 -0.7737
C -0.4584 2.1523 -2.1058
C -1.5508 1.3552 -2.4257
O -2.0427 1.1907 -3.6831
C -1.3857 1.8882 -4.7220
C -2.2236 0.6588 -1.4171
C -1.8059 0.7619 -0.1040
H 3.7094 -3.6898 1.3828
H 2.6213 -3.4796 0.0002
H 2.6175 -5.0208 0.9034
H -0.0909 -2.6343 3.2016
H 1.0809 -1.5964 4.0104
H 1.3814 0.2429 1.7914
H -1.0845 1.7879 2.3347
H 0.4448 2.4805 1.7862
H 0.8032 2.8674 -0.5304
H 0.0769 2.7007 -2.8651
H -1.9208 1.6420 -5.6328
H -0.3452 1.5716 -4.8141
H -1.4225 2.9667 -4.5587
H -3.0731 0.0490 -1.6895
H -2.3282 0.2228 0.6757

Rotational constants (GHz): 0.721, 0.217, 0.191

COC(=O)CC(=O)NCc1ccc([N+](=O)[O-])cc1, C11H12N2O5:

30
C11H12N2O5
C 3.2136 3.6809 -0.1345
O 2.9305 2.7727 0.9413
C 2.7170 1.5122 0.5653
O 2.7437 1.1524 -0.5899
C 2.4813 0.6248 1.7592
C 1.5011 -0.5301 1.5972
O 0.8993 -0.9478 2.5733
N 1.3959 -1.0669 0.3645
C 0.4713 -2.1534 0.0976
C -0.9059 -1.6654 -0.2789
C -1.3426 -1.7246 -1.6004
C -2.5983 -1.2492 -1.9584
C -3.4035 -0.7141 -0.9675
N -4.7318 -0.2066 -1.3334
O -5.0677 -0.2897 -2.5060
O -5.4214 0.2692 -0.4436
C -3.0015 -0.6432 0.3588
C -1.7463 -1.1247 0.6986
H 4.1152 3.3730 -0.6564
H 3.3494 4.6476 0.3342
H 2.3822 3.7023 -0.8330
H 3.4476 0.1900 2.0258
H 2.1522 1.2173 2.6064
H 1.8381 -0.5704 -0.3956
H 0.4187 -2.7608 0.9989
H 0.8837 -2.7600 -0.7067
H -0.6976 -2.1452 -2.3605
H -2.9536 -1.2866 -2.9758
H -3.6670 -0.2227 1.0958
H -1.4036 -1.0810 1.7232

Rotational constants (GHz): 0.685, 0.181, 0.166

COC(=O)CNC(=O)CC(=O)O, C6H9NO5:

21
C6H9NO5
C 2.5741 -3.5107 0.5468
O 2.3188 -2.1063 0.7100
C 1.2054 -1.6735 0.1276
O 0.4407 -2.3658 -0.4967
C 1.0198 -0.1938 0.3448
N -0.2169 0.2039 -0.2761
C -0.6659 1.4624 -0.1813
O -0.0417 2.3253 0.4363
C -1.9576 1.7675 -0.9020
C -2.8726 2.7771 -0.2134
O -4.0584 2.7564 -0.3941
O -2.2765 3.6954 0.5413
H 1.7561 -4.0893 0.9660
H 2.6826 -3.7494 -0.5071
H 3.4957 -3.6995 1.0829
H 1.0120 0.0212 1.4132
H 1.8699 0.3415 -0.0794
H -0.7351 -0.5116 -0.7601
H -1.6872 2.2085 -1.8645
H -2.5402 0.8729 -1.1029
H -1.3233 3.4680 0.6086

Rotational constants (GHz): 3.167, 0.320, 0.298